Proton affinities (computed, gas phase, 298.15 K, from a machine-learned potential, ±0.5 kcal/mol)

O=C(OCBr)c1cccc(-c2ccccc2)c1

ion formed: atom | proton affinity (kcal/mol)
[OH+]=C(OCBr)c1cccc(-c2ccccc2)c1: O | 199.3

O=C(O)CCC(=O)S

O=C(O)CCC(=[OH+])S: O | 206.6
O=C(O)CCC(=O)[SH2+]: S | 185.6

CCc1cccc(S(=O)(=O)NCCO)c1

CCc1cccc(S(=O)(=[OH+])NCCO)c1: O | 209.4

FC(F)C1C=N1

FC(F)C1C=[NH+]1: N | 185.5

CC(C)(C)C=C=CCB(O)O

CC(C)(C)C=C=CCB(O)[OH2+]: O | 189.4

CC(=O)CC1OC1C1CCC1

CC(=O)CC1[OH+]C1C1CCC1: O | 211.8